# Proton affinities (computed, gas phase, 298.15 K, from a machine-learned potential, ±0.02 eV)

## CSCOCS(C)(=O)=O

ion formed	atom	proton affinity (eV)
CSCOCS(C)(=O)=[OH+]	O	8.698
C[SH+]COCS(C)(=O)=O	S	8.581
CSC[OH+]CS(C)(=O)=O	O	8.172

## O=C1CC(O)CN1Cl

ion formed	atom	proton affinity (eV)
OC1CC(=[OH+])N(Cl)C1	O	9.024
O=C1CC([OH2+])CN1Cl	O	7.681

## N#CCC(=O)C(O)C1CO1

ion formed	atom	proton affinity (eV)
N#CCC(=O)C(O)C1C[OH+]1	O	8.294
[NH+]#CCC(=O)C(O)C1CO1	N	8.190
N#CCC(=O)C([OH2+])C1CO1	O	8.176
N#CCC(=[OH+])C(O)C1CO1	O	8.105